Length of the C-C bond by substituent, computed (gas phase)

substituent	molecule	length of the C-C bond (Å)
isopropyl	C#CCC(C)C	1.461
propynyl	C#CCC#CC	1.466
aminomethyl	C#CCCN	1.461
difluoromethyl	C#CCC(F)F	1.459
ethynyl	propargylacetylene, C#CCC#C	1.465

substituent,molecule,length of the C-C bond (Å)
H,N=CCc1ccccc1,1.513
formyl,N=C(C=O)Cc1ccccc1,1.510
ethynyl,C#CC(=N)Cc1ccccc1,1.506
amino,N=C(N)Cc1ccccc1,1.514
phenoxy,N=C(Cc1ccccc1)Oc1ccccc1,1.510